**Computed bond lengths and angles of O=C(O)[C@@H]1NC[C@H]1Cl (gas phase, atoms numbered as in the SMILES, hydrogens last)**

bond: length (Å)
O1=C2: 1.198
C2-O3: 1.338
C2-C4: 1.516
C4-N5: 1.482
N5-C6: 1.487
C6-C7: 1.534
C7-Cl8: 1.759
C7-C4: 1.545

angle: value (degrees)
O1-C2-O3: 123.4
O1-C2-C4: 123.1
O3-C2-C4: 113.4
C2-C4-N5: 113.9
C2-C4-C7: 115.4
N5-C4-C7: 88.2
C4-N5-C6: 91.0
N5-C6-C7: 88.5
C6-C7-Cl8: 117.1
C6-C7-C4: 86.9
Cl8-C7-C4: 117.4